## Geometry (computed, gas phase, Å, at the energy minimum)

20
C5H11F2NO
C -0.82 1.03 -0.15
O 1.24 -1.02 2.07
H 1.48 2.13 0.15
H 1.41 -0.10 1.82
F -3.13 1.04 -0.53
C -1.98 0.40 -0.86
H 2.48 0.87 -0.06
F -1.83 0.52 -2.21
C 0.33 -1.52 1.11
H 0.40 -2.61 1.15
H -0.01 -1.58 -1.01
H -0.84 2.09 -0.38
C 0.53 0.44 -0.54
H -0.98 0.92 0.93
C 0.65 -1.07 -0.31
H 1.66 -1.38 -0.56
H 0.67 0.62 -1.61
N 1.56 1.13 0.26
H -0.70 -1.25 1.37
H -2.12 -0.66 -0.64
SMILES: N[C@@H](CCO)CC(F)F

27
C10H12F3NO
H -0.24 2.15 -1.28
O -2.20 -1.31 2.37
H -0.53 -0.09 2.18
H -3.25 0.85 1.18
H -2.21 -1.52 -1.34
H -1.77 1.80 1.13
C -2.17 0.78 1.08
C 0.41 -1.00 -0.22
H -1.84 0.51 3.18
H -2.23 0.90 -1.05
H -0.09 -1.88 0.17
C 3.92 0.12 -1.03
C 2.43 0.12 -0.88
F 4.41 -1.10 -1.26
H -3.44 -1.06 -0.38
F 4.32 0.91 -2.04
C -0.34 0.14 -0.53
C 1.79 -1.01 -0.39
F 4.53 0.58 0.08
H 2.36 -1.90 -0.15
C 1.70 1.26 -1.20
H -2.21 -1.68 1.48
C -1.62 -0.02 2.26
H 2.20 2.13 -1.59
N -2.43 -1.13 -0.43
C -1.83 0.21 -0.30
C 0.33 1.26 -1.02
SMILES: N[C@@H](CCO)c1ccc(C(F)(F)F)cc1

27
C9H14BNO2
N -2.35 -1.79 0.62
H -2.23 -2.28 -0.26
H -1.83 0.06 -1.21
H -0.34 1.97 0.64
H 2.21 -0.36 -3.64
H 0.14 0.73 -2.85
C 0.94 0.52 -2.15
H 1.71 0.89 1.11
C 0.78 0.88 -0.81
H 4.05 -0.82 -2.05
O -0.62 0.80 2.72
O -1.76 -1.21 3.19
C 3.14 -0.35 -1.70
H -0.61 0.84 3.67
C 3.00 0.01 -0.37
H -0.39 -1.12 0.46
C 2.10 -0.09 -2.60
H 3.80 -0.18 0.33
H -2.15 -1.94 2.70
C -1.36 -0.69 0.74
H -0.81 2.28 -1.03
C 1.83 0.62 0.07
H -2.55 0.99 0.09
C -1.64 0.47 -0.22
C -0.50 1.50 -0.33
B -1.25 -0.34 2.28
H -3.29 -1.40 0.59
SMILES: N[C@@H](CCc1ccccc1)B(O)O

26
C10H13NO2
O -0.67 0.74 -2.90
C 0.76 1.57 -1.15
H 1.77 -1.11 -0.93
C 0.32 -0.93 0.64
H -1.36 -0.63 3.57
H -3.16 -1.66 2.20
H 0.84 -0.17 2.58
C -1.93 -1.79 0.44
C -1.18 -0.88 2.54
C 0.59 0.79 -2.46
C 1.82 0.93 -0.25
H -2.71 -2.25 -0.16
N -0.56 1.82 -0.56
H -1.19 1.20 -2.22
O 1.51 0.29 -3.05
C -2.19 -1.46 1.77
H 2.79 1.08 -0.72
H 2.46 -0.89 0.67
H 1.82 1.48 0.70
H -0.50 -1.78 -1.15
C 1.65 -0.57 0.01
C 0.06 -0.62 1.97
C -0.69 -1.53 -0.12
H -0.80 1.12 0.13
H 1.14 2.54 -1.47
H -0.59 2.72 -0.09
SMILES: N[C@@H](CCc1ccccc1)C(=O)O

20
C6H12ClN
C -1.62 0.24 0.19
H -2.40 -1.74 0.67
C 0.79 1.28 -1.59
H 2.28 -0.84 0.47
H 0.98 1.22 0.52
H -0.32 -1.09 -0.95
H -2.40 -0.70 2.10
H -2.31 0.39 -0.64
H 2.97 0.27 -0.50
H -0.02 -2.20 1.25
H 0.82 0.61 -2.45
C 0.96 0.50 -0.31
C -0.37 -1.17 1.22
Cl 2.12 2.46 -1.81
N 2.16 -0.32 -0.39
H -1.49 1.18 0.73
C -1.89 -0.92 1.17
C -0.24 -0.40 -0.11
H 0.09 -0.61 2.03
H -0.13 1.85 -1.59
SMILES: N[C@@H](CCl)C1CCC1

23
C9H11Cl2N
C 1.74 0.83 2.18
H 2.44 1.60 2.49
H -0.77 -1.91 1.12
C 1.05 0.10 3.13
C 0.14 -0.89 2.76
C 0.33 -0.66 -1.02
C 0.61 -0.41 0.43
Cl 1.31 0.43 4.81
N -0.77 1.49 -1.35
H 2.05 1.14 0.08
H -1.61 1.97 -1.67
H 0.22 -1.73 -1.20
C -0.07 -1.13 1.41
C -1.19 -0.28 -2.95
H -0.64 1.73 -0.38
H 1.16 -0.30 -1.63
H -1.79 -0.34 -0.91
H -0.38 -1.45 3.52
H -1.26 -1.36 -3.09
C -0.95 0.05 -1.49
H -0.40 0.13 -3.57
C 1.51 0.57 0.83
Cl -2.73 0.42 -3.53
SMILES: N[C@@H](CCl)Cc1ccc(Cl)cc1